## Enthalpies of homolysis of isoprene, C=CC(=C)C, calculated (isolated molecules, 298.15 K, machine-learned potential, ±1.7 kJ/mol)

bond	radicals formed	enthalpy of homolysis (kJ/mol)
C-C	vinyl radical, [CH]=C + C=[C]C	473.1
C-H	[CH]=C(C)C=C + hydrogen atom, [H]	471.3
C-H	[CH]=CC(=C)C + hydrogen atom, [H]	465.5
C-H	C=[C]C(=C)C + hydrogen atom, [H]	430.7
C-C	C=[C]C=C + methyl radical, [CH3]	387.3
C-H	[CH2]C(=C)C=C + hydrogen atom, [H]	380.0